Proton affinities (calculated, gas phase, 298.15 K, ±2 kJ/mol):

C#Cc1ccncc1F:

ion formed: atom; proton affinity (kJ/mol)
C#Cc1cc[nH+]cc1F: N; 906

COC(CN)=NCC#N:

COC(CN)=[NH+]CC#N: N; 941
COC(C[NH3+])=NCC#N: N; 915
COC(CN)=NCC#[NH+]: N; 820

C=CC=CCSC:

C=CC=CC[SH+]C: S; 850